## Computed enthalpies of isomers of C11H10ClN (isolated molecules, 298.15 K, from a machine-learned potential, ±0.2 kcal/mol)

isomer: relative enthalpy (kcal/mol)
- Cl[C@H]1C=C[C@@H](c2ccncc2)C=C1: 0.0
- Cl[C@H]1C=C[C@H](c2ccncc2)C=C1: 0.5